Fish of single atoms of H, O and S, H4S5O5, computed:

Start (Å):
S 3.64 0.02 0.01
O 2.41 0.54 -0.08
S 0.17 1.65 -0.03
O -0.81 1.09 -0.01
H -1.67 0.29 -0.03
S -2.68 -0.59 -0.08
O -3.55 -1.25 0.09
H -3.70 0.05 -0.11
S -3.49 1.26 0.02
O -2.68 0.58 -0.11
H -0.69 -1.15 0.10
S 0.14 -1.78 -0.02
O 1.27 -1.14 -0.04
H 2.38 -0.58 -0.03

Relaxed: H2S2O2, HS2O2 and HSO
Energy released: 1723 kcal/mol, ±2%

Heated to 2200 K, 1.5 ps at each temperature: H2S2O2, 2 HSO and SO

---

Fish of single atoms of Si, Si15:

Start (Å):
Si 5.96 -0.06 -0.01
Si 4.09 0.90 0.01
Si 2.26 1.83 -0.04
Si 0.21 2.89 0.07
Si -1.41 1.90 0.02
Si -3.02 0.47 -0.01
Si -4.49 -0.89 0.05
Si -5.98 -2.11 -0.06
Si -6.10 0.06 -0.03
Si -6.09 2.11 -0.06
Si -4.61 0.98 0.10
Si -1.31 -1.91 0.03
Si 0.23 -2.88 0.05
Si 2.30 -1.98 -0.02
Si 4.16 -0.81 -0.02

Relaxed: Si15
Energy released: 3181 kJ/mol, ±2%

---

Snake of single atoms of N, N12:

Start (Å):
N -0.04 0.04 -0.05
N 0.69 1.28 0.06
N 1.87 1.88 -0.10
N 2.84 0.93 0.07
N 3.72 -0.21 -0.07
N 4.56 -1.49 -0.09
N 5.70 -1.79 0.18
N 6.52 -0.76 0.07
N 7.37 0.45 -0.10
N 8.22 1.51 0.02
N 9.43 1.75 0.03
N 10.29 0.73 -0.11

Relaxed: N6 and 3 N2
Energy released: 2344 kJ/mol, ±2%

Heated to 2200 K, 1.5 ps at each temperature: 6 N2 (nitrogen)

---

Snake of single atoms of P, P12:

Start (Å):
P (-0.02, -0.13, 0.05); P (0.88, 1.60, -0.16); P (2.36, 2.35, -0.02); P (3.62, 1.26, -0.01); P (4.56, -0.17, 0.03); P (5.54, -1.74, -0.08); P (7.01, -2.24, 0.03); P (8.27, -0.91, 0.05); P (9.19, 0.52, 0.07); P (10.24, 1.96, -0.04); P (11.75, 2.21, -0.00); P (12.93, 0.78, 0.07)

Relaxed: P10 and P2
Energy released: 766 kcal/mol, ±2%

Relaxed positions (Å):
P 2.65 0.63 1.90
P 2.20 1.04 -0.10
P 4.15 1.62 -0.89
P 4.57 1.07 1.08
P 6.22 0.61 2.19
P 5.13 -1.97 -0.84
P 6.95 -1.90 -1.39
P 9.44 -0.24 1.04
P 7.75 0.92 0.72
P 7.50 2.00 -1.04
P 9.32 1.50 -1.94
P 10.45 0.19 -0.73